Tautomeric equilibria (computed, gas phase, 298.15 K, ±0.5 kcal/mol)

tautomer A            tautomer B            ΔH (A to B) (kcal/mol)  ΔG (A to B) (kcal/mol)
CP(C)(=O)CC=CCC(N)=O  CP(C)(=O)CC=CCC(=N)O  15.4                    15.5
CP(C)(=O)CC=CCC(N)=O  CP(C)(=O)CC=CC=C(N)O  23.5                    22.7